# Bond dissociation enthalpy by substituent, computed (gas phase, 298.15 K, machine-learned potential, ±0.5 kcal/mol)

substituent	molecule	product	bond dissociation enthalpy (kcal/mol)
bromo	SCCCBr	[CH2]S + [CH2]CBr	82.0
tert-butyl	CC(C)(C)CCCS	[CH2]CC(C)(C)C + [CH2]S	82.6
methylthio	CSCCCS	[CH2]CSC + [CH2]S	83.0
aminomethyl	NCCCCS	[CH2]CCN + [CH2]S	83.2
hydroxymethyl	OCCCCS	[CH2]CCO + [CH2]S	83.3
hydroxy	OCCCS	[CH2]CO + [CH2]S	83.6
vinyl	C=CCCCS	[CH2]CC=C + [CH2]S	83.9
trifluoromethyl	FC(F)(F)CCCS	[CH2]CC(F)(F)F + [CH2]S	84.0
amino	NCCCS	[CH2]CN + [CH2]S	84.0
methoxycarbonyl	COC(=O)CCCS	[CH2]CC(=O)OC + [CH2]S	84.1
fluoro	FCCCS	[CH2]CF + [CH2]S	84.4
phenyl	SCCCc1ccccc1	[CH2]S + [CH2]Cc1ccccc1	84.5

substituent	molecule	product	bond dissociation enthalpy (kcal/mol)
methylthio	CSc1cccc(OCN(C)C)c1	CSc1[c]c(OCN(C)C)ccc1 + [H]	110.8
dimethylamino	CN(C)COc1cccc(N(C)C)c1	CN(C)COc1[c]c(N(C)C)ccc1 + [H]	111.1
methyl	Cc1cccc(OCN(C)C)c1	Cc1[c]c(OCN(C)C)ccc1 + [H]	112.1
acetoxy	CC(=O)Oc1cccc(OCN(C)C)c1	CC(=O)Oc1[c]c(OCN(C)C)ccc1 + [H]	112.4
benzyl	CN(C)COc1cccc(Cc2ccccc2)c1	CN(C)COc1[c]c(Cc2ccccc2)ccc1 + [H]	112.5
amino	CN(C)COc1cccc(N)c1	CN(C)COc1[c]c(N)ccc1 + [H]	113.2
methoxycarbonyl	COC(=O)c1cccc(OCN(C)C)c1	COC(=O)c1[c]c(OCN(C)C)ccc1 + [H]	113.5
ethynyl	C#Cc1cccc(OCN(C)C)c1	C#Cc1[c]c(OCN(C)C)ccc1 + [H]	113.5
trifluoromethyl	CN(C)COc1cccc(C(F)(F)F)c1	CN(C)COc1[c]c(C(F)(F)F)ccc1 + [H]	113.6
formyl	CN(C)COc1cccc(C=O)c1	CN(C)COc1[c]c(C=O)ccc1 + [H]	113.9
cyano	CN(C)COc1cccc(C#N)c1	CN(C)COc1[c]c(C#N)ccc1 + [H]	114.1
fluoro	CN(C)COc1cccc(F)c1	CN(C)COc1[c]c(F)ccc1 + [H]	115.0

substituent	molecule	product	bond dissociation enthalpy (kcal/mol)
tert-butyl	CN(C)CC(=O)N(C)CC(C)(C)C	CN(C)CC(=O)[N]CC(C)(C)C + [CH3]	88.4
dihydroxyboryl	CN(C)CC(=O)N(C)CB(O)O	CN(C)CC(=O)[N]CB(O)O + [CH3]	88.9
H	CN(C)CC(=O)N(C)C	C[N]C(=O)CN(C)C + [CH3]	89.0
methyl	CCN(C)C(=O)CN(C)C	CC[N]C(=O)CN(C)C + [CH3]	89.2
ethyl	CCCN(C)C(=O)CN(C)C	CCC[N]C(=O)CN(C)C + [CH3]	89.5
carbamoyl	CN(C)CC(=O)N(C)CC(N)=O	CN(C)CC(=O)[N]CC(N)=O + [CH3]	89.5
cyclopropyl	CN(C)CC(=O)N(C)CC1CC1	CN(C)CC(=O)[N]CC1CC1 + [CH3]	89.9
ethynyl	C#CCN(C)C(=O)CN(C)C	C#CC[N]C(=O)CN(C)C + [CH3]	91.6
cyano	CN(C)CC(=O)N(C)CC#N	CN(C)CC(=O)[N]CC#N + [CH3]	92.0
hydroxy	CN(C)CC(=O)N(C)CO	CN(C)CC(=O)[N]CO + [CH3]	93.0
chloro	CN(C)CC(=O)N(C)CCl	CN(C)CC(=O)[N]CCl + [CH3]	94.0
bromo	CN(C)CC(=O)N(C)CBr	CN(C)CC(=O)[N]CBr + [CH3]	94.1